## Tautomeric equilibria, computed (isolated molecules, 298.15 K, ±1 to 3 kJ/mol)

tautomer A	tautomer B	ΔH (A to B) (kJ/mol)	ΔG (A to B) (kJ/mol)
O=CC1CCCCCC1	OC=C1CCCCCC1	25	26
O=C(NC1CC2CCCC2C1)c1cccc(F)c1	OC(=NC1CC2CCCC2C1)c1cccc(F)c1	61	60
O=Cc1nccc(Cc2ccccc2)n1	O=CC1=NC(=Cc2ccccc2)C=CN1	40	40
O=Cc1nccc(Cc2ccccc2)n1	O=CC1=NC=CC(=Cc2ccccc2)N1	36	37
C=CC(OC(C)=O)c1ccco1	C=CC(OC(=C)O)c1ccco1	110	114
CC(=O)OC=CCN(C)C	C=C(O)OC=CCN(C)C	107	110
CC(C)C1CC(C(=O)O)CO1	CC(C)C1CC(=C(O)O)CO1	103	100
CC(CC#N)=NO	CC(CC#N)N=O	71	71
O=C(O)CC(=O)S	O=C(S)C=C(O)O	21	25
O=C(O)CC(=O)S	OC(=S)C=C(O)O	32	37
O=C(O)CC(=O)S	O=C(O)CC(O)=S	15	15
O=C(O)CC(=O)S	O=C(O)C=C(O)S	9	12
O=C(O)c1ccc2nc[nH]c2c1	O=C(O)c1ccc2[nH]cnc2c1	0	0
O=C(O)c1ccc2nc[nH]c2c1	OC(O)=c1ccc2c(c1)N=CN=2	176	175
O=C(O)c1ccc2nc[nH]c2c1	O=C(O)C1C=CC2=NC=NC2=C1	159	157
CC(C)(C)c1nc(Cc2ccccc2)c[nH]1	CC(C)(C)c1ncc(Cc2ccccc2)[nH]1	2	3
NC(=O)CC(N)=S	N=C(S)CC(N)=O	44	42
NC(=O)CC(N)=S	N=C(O)CC(=N)S	100	99
NC(=O)CC(N)=S	N=C(S)C=C(N)O	72	74
NC(=O)CC(N)=S	N=C(O)CC(N)=S	59	61
CC(Br)C=O	CC(Br)=CO	22	23